A molecule relaxed and distorted, computed positions (Å). Atoms in the order of the SMILES, hydrogens last

**CC(=O)OCOC(=N)COc1ccccc1**

Relaxed:
29
positions
C -4.502 2.301 -1.733
C -3.713 1.158 -2.292
O -4.115 0.042 -2.473
O -2.446 1.559 -2.581
C -1.581 0.552 -3.061
O -1.044 -0.193 -1.993
C 0.003 0.369 -1.340
N 0.503 1.478 -1.665
C 0.423 -0.553 -0.228
O 1.508 0.041 0.438
C 2.046 -0.643 1.492
C 1.605 -1.890 1.921
C 2.233 -2.493 3.010
C 3.284 -1.869 3.664
C 3.715 -0.619 3.222
C 3.102 -0.006 2.141
H -4.500 3.128 -2.439
H -4.029 2.650 -0.817
H -5.516 1.976 -1.533
H -2.129 -0.159 -3.668
H -0.793 1.070 -3.595
H 1.279 1.684 -1.045
H -0.425 -0.705 0.445
H 0.696 -1.521 -0.657
H 0.787 -2.395 1.431
H 1.889 -3.463 3.342
H 3.762 -2.344 4.506
H 4.532 -0.119 3.722
H 3.422 0.962 1.785

68.7 kJ/mol higher:
29
positions
C -4.512 2.303 -1.708
C -3.709 1.162 -2.293
O -4.101 0.038 -2.480
O -2.481 1.535 -2.623
C -1.586 0.544 -3.063
O -1.041 -0.178 -1.977
C 0.024 0.430 -1.361
N 0.527 1.481 -1.665
C 0.389 -0.549 -0.182
O 1.502 0.052 0.436
C 2.066 -0.662 1.501
C 1.630 -1.889 1.912
C 2.206 -2.508 3.015
C 3.318 -1.853 3.674
C 3.730 -0.589 3.206
C 3.091 -0.040 2.144
H -4.501 3.113 -2.484
H -4.040 2.623 -0.809
H -5.545 1.985 -1.541
H -2.091 -0.150 -3.680
H -0.814 1.046 -3.607
H 1.238 1.665 -1.060
H -0.453 -0.705 0.478
H 0.698 -1.516 -0.654
H 0.773 -2.346 1.452
H 1.876 -3.456 3.351
H 3.774 -2.309 4.504
H 4.497 -0.113 3.750
H 3.400 0.972 1.793